Relaxed molecules, computed positions (Å). Atoms in the order of the SMILES, hydrogens last

atom x y z
C1 2.737 -0.156 0.617
O2 1.521 -0.866 0.497
C3 0.571 -0.225 -0.334
C4 -0.452 -1.300 -0.707
C5 -1.125 -1.844 0.523
O6 -2.129 -1.358 0.999
C7 -0.064 0.977 0.368
C8 -1.044 1.681 -0.548
N9 -2.353 1.419 -0.307
O10 -0.663 2.421 -1.439
H11 3.420 -0.794 1.170
H12 2.612 0.782 1.158
H13 3.158 0.057 -0.369
H14 1.054 0.124 -1.252
H15 0.072 -2.103 -1.224
H16 -1.207 -0.874 -1.365
H17 -0.650 -2.709 1.010
H18 0.711 1.700 0.609
H19 -0.541 0.650 1.291
H20 -2.610 0.633 0.268
H21 -3.019 1.781 -0.966

Bonds of each atom but hydrogen, with their lengths:
C1: O2 1.413, H11 1.086, H12 1.090, H13 1.093
O2: C1 1.413, C3 1.416
C3: O2 1.416, C4 1.530, C7 1.530, H14 1.094
C4: C3 1.530, C5 1.504, H15 1.089, H16 1.088
C5: C4 1.504, O6 1.213, H17 1.100
O6: C5 1.213
C7: C3 1.530, C8 1.515, H18 1.087, H19 1.089
C8: C7 1.515, N9 1.357, O10 1.219
N9: C8 1.357, H20 1.007, H21 1.004
O10: C8 1.219

Double bonds: C5=O6, C8=O10

SMILES: CO[C@@H](CC=O)CC(N)=O

---

atom x y z
C1 0.518 2.023 3.481
O2 0.796 1.359 2.244
C3 -0.271 0.796 1.676
O4 -1.385 0.825 2.144
C5 0.041 0.122 0.402
C6 -0.889 -0.573 -0.399
C7 -0.156 -1.011 -1.476
C8 -0.508 -1.816 -2.682
O9 0.116 -1.315 -3.856
N10 1.111 -0.572 -1.266
N11 1.259 0.127 -0.138
H12 1.473 2.408 3.823
H13 -0.190 2.832 3.324
H14 0.105 1.323 4.202
H15 -1.935 -0.721 -0.201
H16 -0.146 -2.838 -2.578
H17 -1.594 -1.856 -2.781
H18 -0.238 -0.440 -4.031
H19 1.891 -0.675 -1.891

Bonds of each atom but hydrogen, with their lengths:
C1: O2 1.431, H12 1.085, H13 1.086, H14 1.086
O2: C1 1.431, C3 1.333
C3: O2 1.333, O4 1.209, C5 1.475
O4: C3 1.209
C5: C3 1.475, C6 1.411, N11 1.332
C6: C5 1.411, C7 1.374, H15 1.075
C7: C6 1.374, C8 1.492, N10 1.357
C8: C7 1.492, O9 1.421, H16 1.089, H17 1.091
O9: C8 1.421, H18 0.960
N10: C7 1.357, N11 1.335, H19 1.005
N11: C5 1.332, N10 1.335

Double bond: C3=O4
Aromatic bonds: C5:C6, C5:N11, C6:C7, C7:N10, N10:N11

SMILES: COC(=O)c1cc(CO)[nH]n1